Proton affinities of CC(N)C=O, computed (gas phase, 298.15 K, ±0.4 kcal/mol)

| ion formed | atom | proton affinity (kcal/mol) |
| --- | --- | --- |
| CC([NH3+])C=O | N | 215.2 |